**Bonds broken and formed, calculated (gas phase, 298.15 K, bond dissociation enthalpies in kcal/mol, ±0.6 kcal/mol)**

O=CN1CC(O)CC1=O + N -> NC=O + O=C1CC(O)CN1
Broken: C-N in O=CN1CC(O)CC1=O 101.3, N-H in N 107.2
Formed: C-N in NC=O 99.4, N-H in O=C1CC(O)CN1 108.4
ΔH = 208.5 - 207.8 = 0.7 kcal/mol

O=C(O)CCC(=O)Cc1ccccc1 + F -> O=C(O)CF + CC(=O)Cc1ccccc1
Broken: C-C in O=C(O)CCC(=O)Cc1ccccc1 82.3, F-H in F 136.3
Formed: C-F in O=C(O)CF 104.0, C-H in CC(=O)Cc1ccccc1 96.2
ΔH = 218.6 - 200.2 = 18.4 kcal/mol